Geometry (calculated, gas phase, Å, at the energy minimum)

C=C[C@@H](Cc1ccccc1)OC(=O)CCO, C13H16O3

32
C13H16O3
C 3.596 -2.009 1.290
C 2.295 -2.176 1.065
C 1.449 -1.158 0.377
C 0.891 -1.671 -0.952
C -0.005 -0.662 -1.612
C 0.531 0.352 -2.404
C -0.285 1.337 -2.945
C -1.654 1.323 -2.695
C -2.200 0.313 -1.912
C -1.380 -0.675 -1.379
O 0.325 -0.876 1.245
C -0.027 0.411 1.393
O 0.586 1.343 0.930
C -1.289 0.540 2.202
C -1.661 1.995 2.424
O -1.946 2.660 1.211
H 4.189 -2.779 1.762
H 4.099 -1.094 1.008
H 1.796 -3.094 1.359
H 2.004 -0.235 0.223
H 0.347 -2.597 -0.762
H 1.740 -1.910 -1.594
H 1.598 0.374 -2.590
H 0.145 2.117 -3.557
H -2.289 2.094 -3.107
H -3.262 0.297 -1.712
H -1.806 -1.462 -0.770
H -1.149 0.015 3.148
H -2.083 0.026 1.658
H -0.860 2.501 2.968
H -2.565 2.050 3.026
H -1.129 2.650 0.702

Rotational constants (GHz): 0.619, 0.475, 0.316

C=C[C@@H](Cc1ccccc1)OC(=O)CNC(C)=O, C14H17NO3

35
C14H17NO3
C 1.677 -3.377 -3.074
C 1.579 -2.068 -2.860
C 1.162 -1.486 -1.551
C 2.267 -0.642 -0.911
C 1.812 0.018 0.361
C 1.227 1.284 0.332
C 0.718 1.861 1.492
C 0.799 1.176 2.699
C 1.391 -0.084 2.740
C 1.891 -0.657 1.578
O 0.042 -0.604 -1.809
C -0.962 -0.627 -0.923
O -1.084 -1.421 -0.026
C -1.958 0.472 -1.212
N -2.763 0.724 -0.046
C -2.676 1.926 0.599
C -3.256 1.939 1.989
O -2.163 2.909 0.095
H 1.424 -4.089 -2.299
H 2.012 -3.770 -4.022
H 1.828 -1.358 -3.641
H 0.834 -2.266 -0.866
H 2.584 0.111 -1.635
H 3.116 -1.299 -0.722
H 1.159 1.820 -0.606
H 0.248 2.833 1.442
H 0.409 1.621 3.604
H 1.459 -0.619 3.677
H 2.339 -1.642 1.614
H -2.565 0.165 -2.067
H -1.440 1.390 -1.478
H -2.977 -0.084 0.515
H -4.063 1.219 2.109
H -3.613 2.939 2.214
H -2.459 1.688 2.690

Rotational constants (GHz): 0.611, 0.327, 0.249

C=C[C@@H](Cc1ccccc1)OC(=O)CP(C)C, C14H19O2P

36
C14H19O2P
C 3.102 2.248 -2.277
C 2.783 1.043 -1.811
C 1.418 0.701 -1.306
C 0.807 -0.478 -2.043
C -0.561 -0.872 -1.546
C -0.885 -2.219 -1.392
C -2.140 -2.608 -0.935
C -3.092 -1.647 -0.617
C -2.782 -0.300 -0.767
C -1.529 0.084 -1.232
O 1.530 0.328 0.088
C 1.202 1.282 0.988
O 0.738 2.355 0.690
C 1.457 0.832 2.391
P 0.020 0.034 3.266
C -1.362 1.120 2.741
C -0.291 -1.411 2.181
H 4.093 2.467 -2.646
H 2.373 3.048 -2.295
H 3.521 0.249 -1.778
H 0.781 1.580 -1.371
H 1.480 -1.334 -1.964
H 0.759 -0.208 -3.101
H -0.142 -2.972 -1.623
H -2.368 -3.658 -0.821
H -4.065 -1.944 -0.252
H -3.514 0.456 -0.519
H -1.305 1.138 -1.332
H 1.727 1.711 2.975
H 2.279 0.118 2.420
H -1.223 2.119 3.152
H -1.452 1.194 1.657
H -2.286 0.708 3.147
H 0.561 -2.089 2.227
H -1.163 -1.942 2.562
H -0.471 -1.136 1.143

Rotational constants (GHz): 0.450, 0.412, 0.260

C=C[C@@H](Cc1ccccc1)OC(=O)C[S@](C)=O, C13H16O3S

33
C13H16O3S
C -3.030 1.423 -1.062
C -1.966 1.501 -0.268
C -0.669 0.827 -0.577
C 0.468 1.816 -0.803
C 1.768 1.126 -1.114
C 2.014 0.633 -2.395
C 3.194 -0.044 -2.681
C 4.147 -0.235 -1.686
C 3.912 0.255 -0.407
C 2.729 0.929 -0.124
O -0.268 0.035 0.567
C -0.857 -1.154 0.694
O -1.599 -1.654 -0.116
C -0.509 -1.777 2.015
S -1.750 -1.328 3.282
C -3.154 -2.168 2.547
O -2.006 0.123 3.155
H -3.009 0.831 -1.968
H -3.948 1.940 -0.824
H -1.996 2.066 0.657
H -0.779 0.163 -1.434
H 0.175 2.466 -1.628
H 0.569 2.437 0.088
H 1.278 0.783 -3.175
H 3.371 -0.418 -3.680
H 5.066 -0.759 -1.908
H 4.649 0.113 0.371
H 2.545 1.305 0.874
H -0.493 -2.862 1.940
H 0.436 -1.395 2.392
H -3.326 -1.790 1.542
H -3.998 -1.947 3.195
H -2.963 -3.240 2.532

Rotational constants (GHz): 0.718, 0.240, 0.209

C=C[C@@H](Cl)OC(=O)CC, C6H9ClO2

18
C6H9ClO2
C -1.917 -2.510 -1.778
C -1.348 -1.320 -1.942
C -0.057 -0.974 -1.293
Cl 1.196 -0.690 -2.548
O -0.229 0.209 -0.548
C 0.633 0.381 0.496
O 1.454 -0.434 0.812
C 0.389 1.703 1.164
C 1.272 1.901 2.381
H -1.455 -3.271 -1.163
H -2.853 -2.755 -2.257
H -1.793 -0.550 -2.558
H 0.330 -1.767 -0.661
H 0.557 2.476 0.413
H -0.671 1.754 1.415
H 1.095 1.122 3.119
H 1.072 2.866 2.842
H 2.323 1.860 2.106

Rotational constants (GHz): 2.382, 0.744, 0.642

C=C[C@@H](Cl)OC(=O)CCC(=O)O, C7H9ClO4

21
C7H9ClO4
C 3.281 1.976 -1.049
C 2.552 1.037 -1.644
C 1.068 1.056 -1.601
Cl 0.409 1.249 -3.260
O 0.619 -0.173 -1.076
C -0.598 -0.146 -0.474
O -1.259 0.847 -0.349
C -0.998 -1.524 -0.024
C -2.102 -1.462 1.010
C -1.620 -0.828 2.285
O -0.483 -0.511 2.517
O -2.621 -0.662 3.169
H 4.360 1.955 -1.086
H 2.814 2.789 -0.510
H 3.004 0.218 -2.188
H 0.668 1.882 -1.022
H -0.116 -2.033 0.359
H -1.331 -2.067 -0.909
H -2.467 -2.461 1.252
H -2.953 -0.888 0.648
H -2.229 -0.255 3.952

Rotational constants (GHz): 1.606, 0.378, 0.336